Relaxed molecules, computed positions (Å). Atoms in the order of the SMILES, hydrogens last

atom x y z
O1 0.140 1.036 2.820
C2 0.520 -0.220 2.295
C3 -0.271 -0.598 1.047
C4 0.118 -2.006 0.591
C5 -0.640 -2.486 -0.628
Cl6 -2.398 -2.603 -0.307
C7 -0.079 0.424 -0.049
C8 1.186 0.677 -0.587
C9 1.367 1.614 -1.597
C10 0.260 2.300 -2.066
F11 0.427 3.206 -3.042
C12 -1.007 2.084 -1.560
C13 -1.166 1.142 -0.549
H14 0.253 1.691 2.125
H15 1.594 -0.243 2.078
H16 0.326 -0.946 3.084
H17 -1.327 -0.603 1.320
H18 1.182 -2.030 0.340
H19 -0.035 -2.708 1.413
H20 -0.528 -1.801 -1.464
H21 -0.319 -3.479 -0.929
H22 2.049 0.137 -0.217
H23 2.341 1.816 -2.018
H24 -1.844 2.642 -1.953
H25 -2.152 0.955 -0.145

Bonds of each atom but hydrogen, with their lengths:
O1: C2 1.413, H14 0.962
C2: O1 1.413, C3 1.525, H15 1.096, H16 1.090
C3: C2 1.525, C4 1.530, C7 1.511, H17 1.091
C4: C3 1.530, C5 1.514, H18 1.093, H19 1.092
C5: C4 1.514, Cl6 1.791, H20 1.087, H21 1.086
Cl6: C5 1.791
C7: C3 1.511, C8 1.398, C13 1.395
C8: C7 1.398, C9 1.390, H22 1.083
C9: C8 1.390, C10 1.384, H23 1.080
C10: C9 1.384, F11 1.342, C12 1.381
F11: C10 1.342
C12: C10 1.381, C13 1.391, H24 1.080
C13: C7 1.395, C12 1.391, H25 1.082

Aromatic bonds: C7:C8, C7:C13, C8:C9, C9:C10, C10:C12, C12:C13

SMILES: OC[C@H](CCCl)c1ccc(F)cc1

---

atom x y z
C1 0.756 -1.483 4.687
C2 1.096 -1.431 3.531
C3 1.480 -1.351 2.125
C4 0.463 -0.559 1.313
C5 0.852 -0.473 -0.147
O6 1.871 -0.997 -0.551
C7 -0.045 0.270 -1.082
C8 0.310 0.332 -2.431
C9 -0.495 1.006 -3.335
C10 -1.664 1.626 -2.900
C11 -2.024 1.570 -1.559
C12 -1.218 0.892 -0.651
H13 0.470 -1.537 5.708
H14 1.580 -2.354 1.711
H15 2.462 -0.887 2.036
H16 0.362 0.453 1.714
H17 -0.525 -1.016 1.391
H18 1.221 -0.157 -2.745
H19 -0.217 1.049 -4.378
H20 -2.294 2.150 -3.605
H21 -2.930 2.050 -1.219
H22 -1.509 0.852 0.389

Bonds of each atom but hydrogen, with their lengths:
C1: C2 1.206, H13 1.062
C2: C1 1.206, C3 1.460
C3: C2 1.460, C4 1.523, H14 1.090, H15 1.090
C4: C3 1.523, C5 1.513, H16 1.093, H17 1.091
C5: C4 1.513, O6 1.215, C7 1.494
O6: C5 1.215
C7: C5 1.494, C8 1.396, C12 1.396
C8: C7 1.396, C9 1.385, H18 1.081
C9: C8 1.385, C10 1.393, H19 1.080
C10: C9 1.393, C11 1.390, H20 1.081
C11: C10 1.390, C12 1.391, H21 1.080
C12: C7 1.396, C11 1.391, H22 1.081

Double bond: C5=O6
Triple bond: C1#C2
Aromatic bonds: C7:C8, C7:C12, C8:C9, C9:C10, C10:C11, C11:C12

SMILES: C#CCCC(=O)c1ccccc1

---

atom x y z
C1 4.011 -3.487 -1.356
C2 3.837 -2.216 -0.993
C3 2.573 -1.444 -1.194
C4 1.963 -1.016 0.132
C5 0.703 -0.189 -0.025
O6 0.294 0.134 -1.124
C7 0.049 0.178 1.254
C8 -1.110 0.824 1.476
C9 -2.155 1.392 0.538
C10 -1.566 2.531 -0.300
C11 -2.729 0.302 -0.373
C12 -3.289 1.954 1.398
H13 3.219 -4.041 -1.843
H14 4.944 -4.002 -1.181
H15 4.654 -1.692 -0.506
H16 1.853 -2.043 -1.751
H17 2.766 -0.553 -1.793
H18 1.725 -1.888 0.749
H19 2.674 -0.428 0.719
H20 0.602 -0.134 2.134
H21 -1.345 0.960 2.528
H22 -2.352 2.967 -0.918
H23 -1.169 3.317 0.344
H24 -0.773 2.169 -0.949
H25 -3.524 0.728 -0.988
H26 -3.157 -0.507 0.220
H27 -1.966 -0.104 -1.029
H28 -3.740 1.171 2.009
H29 -2.923 2.738 2.062
H30 -4.067 2.381 0.765

Bonds of each atom but hydrogen, with their lengths:
C1: C2 1.333, H13 1.082, H14 1.080
C2: C1 1.333, C3 1.495, H15 1.086
C3: C2 1.495, C4 1.521, H16 1.090, H17 1.091
C4: C3 1.521, C5 1.515, H18 1.094, H19 1.094
C5: C4 1.515, O6 1.216, C7 1.483
O6: C5 1.216
C7: C5 1.483, C8 1.345, H20 1.085
C8: C7 1.345, C9 1.515, H21 1.086
C9: C8 1.515, C10 1.532, C11 1.532, C12 1.530
C10: C9 1.532, H22 1.091, H23 1.091, H24 1.087
C11: C9 1.532, H25 1.092, H26 1.091, H27 1.085
C12: C9 1.530, H28 1.091, H29 1.091, H30 1.090

Double bonds: C1=C2, C5=O6, C7=C8

SMILES: C=CCCC(=O)/C=C\C(C)(C)C